Calculated conformers (gas phase, atoms numbered as in the SMILES, hydrogens last, ±0.1 kcal/mol)

**C[Si@@](CCO)(COC(F)(F)F)[C@H](CO)c1cccc2nccnc12**

conformer  shape                                                                                                                                                           energy above the lowest (kcal/mol)
1          C1-Si2-C3-C4 -42°; Si2-C3-C4-O5 -45°; C3-C4-O5-H32 -51°; C1-Si2-C6-O7 49°; Si2-C6-O7-C8 178°; hydrogen bond O5-H···N23 1.94 Å; hydrogen bond O14-H···O7 1.99 Å  0.00
2          C1-Si2-C3-C4 -46°; Si2-C3-C4-O5 -45°; C3-C4-O5-H32 -50°; C1-Si2-C6-O7 64°; Si2-C6-O7-C8 177°; hydrogen bond O5-H···N23 1.95 Å                                   0.45
3          C1-Si2-C3-C4 41°; Si2-C3-C4-O5 53°; C3-C4-O5-H32 176°; C1-Si2-C6-O7 66°; Si2-C6-O7-C8 -177°; hydrogen bond O14-H···N23 1.91 Å                                   1.04
4          C1-Si2-C3-C4 -159°; Si2-C3-C4-O5 -55°; C3-C4-O5-H32 80°; C1-Si2-C6-O7 -56°; Si2-C6-O7-C8 -179°; hydrogen bond O5-H···N23 2.00 Å                                 1.54
5          C1-Si2-C3-C4 -25°; Si2-C3-C4-O5 -58°; C3-C4-O5-H32 -175°; C1-Si2-C6-O7 -60°; Si2-C6-O7-C8 177°; hydrogen bond O14-H···O5 1.86 Å                                 1.73

**O=CNC(=S)NC1CC1**

conformer  shape                                                                                                 energy above the lowest (kcal/mol)
1          O1-C2-N3-C4 1°; C2-N3-C4-S5 179°; N3-C4-N6-C7 178°; C4-N6-C7-C8 86°; hydrogen bond N6-H···O1 1.89 Å   0.00
2          O1-C2-N3-C4 179°; C2-N3-C4-S5 -1°; N3-C4-N6-C7 -9°; C4-N6-C7-C8 76°                                   3.79
3          O1-C2-N3-C4 0°; C2-N3-C4-S5 180°; N3-C4-N6-C7 180°; C4-N6-C7-C8 -39°; hydrogen bond N6-H···O1 1.84 Å  3.90
4          O1-C2-N3-C4 -178°; C2-N3-C4-S5 5°; N3-C4-N6-C7 177°; C4-N6-C7-C8 152°                                 5.85
5          O1-C2-N3-C4 -174°; C2-N3-C4-S5 155°; N3-C4-N6-C7 -178°; C4-N6-C7-C8 -82°                              6.75

**C[S@@](=O)CNC(=O)[C@@H](N)Cl**

conformer  shape                                                                                      energy above the lowest (kcal/mol)
1          C1-S2-C4-N5 -66°; S2-C4-N5-C6 108°; C4-N5-C6-O7 6°; N5-C6-C8-N9 148°; C6-C8-N9-H18 46°     0.00
2          C1-S2-C4-N5 -68°; S2-C4-N5-C6 103°; C4-N5-C6-O7 10°; N5-C6-C8-N9 16°; C6-C8-N9-H18 71°     1.08
3          C1-S2-C4-N5 -173°; S2-C4-N5-C6 -97°; C4-N5-C6-O7 -8°; N5-C6-C8-N9 15°; C6-C8-N9-H18 -166°  2.96
4          C1-S2-C4-N5 -64°; S2-C4-N5-C6 109°; C4-N5-C6-O7 5°; N5-C6-C8-N9 -108°; C6-C8-N9-H18 -61°   4.07

**COc1ccc([C@@H](CO)CCl)cc1**

conformer  shape                                                                                          energy above the lowest (kcal/mol)
1          C1-O2-C3-C4 -179°; C5-C6-C7-C8 134°; C6-C7-C8-O9 77°; C7-C8-O9-H22 83°; C6-C7-C10-Cl11 -179°   0.00
2          C1-O2-C3-C4 179°; C5-C6-C7-C8 -49°; C6-C7-C8-O9 77°; C7-C8-O9-H22 83°; C6-C7-C10-Cl11 -179°    0.04
3          C1-O2-C3-C4 -1°; C5-C6-C7-C8 -63°; C6-C7-C8-O9 -59°; C7-C8-O9-H22 56°; C6-C7-C10-Cl11 173°     0.13
4          C1-O2-C3-C4 -179°; C5-C6-C7-C8 -63°; C6-C7-C8-O9 -59°; C7-C8-O9-H22 54°; C6-C7-C10-Cl11 63°    0.46
5          C1-O2-C3-C4 -179°; C5-C6-C7-C8 129°; C6-C7-C8-O9 178°; C7-C8-O9-H22 -84°; C6-C7-C10-Cl11 -76°  0.67

**O=C(Nc1ccccc1)OB(O)c1[nH]ncc1/C=N\O**

conformer  shape                                                                                                                            energy above the lowest (kcal/mol)
1          O1-C2-N3-C4 177°; C2-N3-C4-C5 53°; O1-C2-O10-B11 1°; C2-O10-B11-O12 1°; O10-B11-O12-H27 -1°; hydrogen bond O12-H···O1 1.82 Å     0.00
2          O1-C2-N3-C4 -177°; C2-N3-C4-C5 -55°; O1-C2-O10-B11 0°; C2-O10-B11-O12 -1°; O10-B11-O12-H27 0°; hydrogen bond O12-H···O1 1.82 Å   0.01
3          O1-C2-N3-C4 -2°; C2-N3-C4-C5 -174°; O1-C2-O10-B11 15°; C2-O10-B11-O12 -12°; O10-B11-O12-H27 1°; hydrogen bond O12-H···O1 1.90 Å  1.52
4          O1-C2-N3-C4 -1°; C2-N3-C4-C5 175°; O1-C2-O10-B11 -13°; C2-O10-B11-O12 6°; O10-B11-O12-H27 1°; hydrogen bond O12-H···O1 1.91 Å    3.51

**COCOC(=O)Cc1cccs1**

conformer  shape                                                                                 energy above the lowest (kcal/mol)
1          C1-O2-C3-O4 64°; O2-C3-O4-C5 79°; C3-O4-C5-O6 12°; O4-C5-C7-C8 72°; C5-C7-C8-C9 70°   0.00
2          C1-O2-C3-O4 -70°; O2-C3-O4-C5 173°; C3-O4-C5-O6 4°; O4-C5-C7-C8 72°; C5-C7-C8-C9 94°  0.56
3          C1-O2-C3-O4 -69°; O2-C3-O4-C5 175°; C3-O4-C5-O6 4°; O4-C5-C7-C8 78°; C5-C7-C8-C9 95°  0.58
4          C1-O2-C3-O4 -70°; O2-C3-O4-C5 155°; C3-O4-C5-O6 7°; O4-C5-C7-C8 71°; C5-C7-C8-C9 81°  0.72
5          C1-O2-C3-O4 70°; O2-C3-O4-C5 178°; C3-O4-C5-O6 3°; O4-C5-C7-C8 76°; C5-C7-C8-C9 93°   1.29